## Bond lengths and angles of O=C(c1ccnnc1)n1cccn1, computed (gas phase, atoms numbered as in the SMILES, hydrogens last)

bond	length (Å)
O1=C2	1.207
C2-C3	1.489
C3:C4	1.379
C4:C5	1.394
C5:N6	1.329
N6:N7	1.335
N7:C8	1.327
C2-N9	1.404
N9:C10	1.370
C10:C11	1.364
C11:C12	1.420
C12:N13	1.318
C8:C3	1.400
N13:N9	1.362

angle	value (degrees)
O1-C2-C3	121.8
O1-C2-N9	119.3
C3-C2-N9	118.9
C2-C3-C4	126.5
C2-C3-C8	116.6
C4-C3-C8	116.8
C3-C4-C5	116.5
C4-C5-N6	124.2
C5-N6-N7	119.3
N6-N7-C8	119.2
N7-C8-C3	123.9
C2-N9-C10	124.3
C2-N9-N13	123.5
C10-N9-N13	112.2